Calculated isomers (isolated molecules, 298.15 K)

C10H11ClN2S (±0.2 kcal/mol):

isomer: ΔH relative to the lowest isomer listed (kcal/mol)
- Clc1cccc(N[C@]23CC[C@H]2CS3)n1: 0.0
- Clc1cccc(N[C@]23CC[C@@H]2CS3)n1: 42.0

C6H12ClN (±0.18 kcal/mol):

- CC(C)(C)[C@H]1N[C@@H]1Cl: 0.0
- CC(C)(C)[C@H]1N[C@H]1Cl: 3.3

C9H9N3O3 (±0.7 kcal/mol):

- O=C(O)[C@H](Cn1ccnc1)c1ccon1: 0.0
- NC(=O)C/N=C/c1ccc([N+](=O)[O-])cc1: 29.4
- N#C[C@](N)(O)Cc1ccc([N+](=O)[O-])cc1: 38.3
- NC(=O)N1C[C@H]1c1ccc([N+](=O)[O-])cc1: 40.0

C12H22BrN3O4Si (±0.3 kcal/mol):

- CC[Si@](C)(CC(=O)OCBr)[C@@H](CO)c1nncn1CCO: 0.0
- CC[Si@](C)(CC(=O)OCBr)[C@H](CO)c1nncn1CCO: 1.0

C9H15FO (±0.2 kcal/mol):

- C=C[C@H]1C[C@@H](O)CC[C@H](F)C1: 0.0
- C=C[C@H]1C[C@@H](O)CC[C@@H](F)C1: 0.3
- C=C[C@H]1C[C@H](O)CC[C@@H](F)C1: 0.4
- C=C[C@H]1C[C@H](O)CC[C@H](F)C1: 1.6

C12H16O2 (±0.2 kcal/mol):

- O=C(O)C[C@@H]1C=C[C@H](C2CCC2)C=C1: 0.0
- O=C(O)C[C@@H]1C=C[C@@H](C2CCC2)C=C1: 0.8

C16H22OS (±0.8 kcal/mol):

- O[C@H](c1ccccc1)[C@H]1CC[C@H]2CCC[C@@H]2CS1: 0.0
- c1ccc(OC[C@]23CCCC[C@@H]2CSCC3)cc1: 1.6
- c1ccc(SC[C@H]2CCC[C@@H]3CCCO[C@H]32)cc1: 1.7
- c1ccc(SC[C@]23CCCCC[C@H]2CCO3)cc1: 7.8
- c1ccc(C[C@H]2CS[C@H]3CCCOCC[C@H]23)cc1: 9.3
- C=C[C@H](S/C=C/C(C)(C)C)c1ccc(OC)cc1: 36.8

C11H12N2O3S (±0.3 kcal/mol):

- C[S@](=O)[C@@H]1C(=O)NC(=O)[C@H]1c1ccc(N)cc1: 0.0
- C[S@](=O)[C@H]1C(=O)NC(=O)[C@@H]1c1ccc(N)cc1: 0.6
- C[S@](=O)[C@H]1C(=O)NC(=O)[C@H]1c1ccc(N)cc1: 1.3
- C[S@](=O)[C@@H]1C(=O)NC(=O)[C@@H]1c1ccc(N)cc1: 3.1